## Bonds broken and formed (calculated, isolated molecules, 298.15 K, bond dissociation enthalpies in kJ/mol, ±2 kJ/mol)

CSC1CCC(=O)C(C(C)C)C1 + [H][H] -> C + CCC1CC(SC)CCC1=O; broken C-C in CSC1CCC(=O)C(C(C)C)C1 367, H-H in [H][H] 435; formed C-H in C 438, C-H in CCC1CC(SC)CCC1=O 415; ΔH 802 - 853 = -51 kJ/mol